Calculated conformers (gas phase, atoms numbered as in the SMILES, hydrogens last, ±0.4 kJ/mol)

C#CCCSCCF:

conformer: shape, relative energy (kJ/mol)
1: C2-C3-C4-S5 -179°; C3-C4-S5-C6 -78°; C4-S5-C6-C7 -82°; S5-C6-C7-F8 178°, 0.0
2: C2-C3-C4-S5 176°; C3-C4-S5-C6 100°; C4-S5-C6-C7 -75°; S5-C6-C7-F8 71°, 1.8
3: C2-C3-C4-S5 -56°; C3-C4-S5-C6 -52°; C4-S5-C6-C7 -69°; S5-C6-C7-F8 69°, 1.9
4: C2-C3-C4-S5 179°; C3-C4-S5-C6 173°; C4-S5-C6-C7 76°; S5-C6-C7-F8 180°, 2.0
5: C2-C3-C4-S5 -66°; C3-C4-S5-C6 94°; C4-S5-C6-C7 83°; S5-C6-C7-F8 -68°, 2.1

17
C#CCCSCCF conformer 1, 0.0 kJ/mol
C -3.427 -1.603 0.567
C -2.646 -0.767 0.186
C -1.671 0.241 -0.225
C -0.580 0.418 0.831
S 0.644 1.668 0.382
C 1.637 0.745 -0.811
C 2.649 -0.132 -0.112
F 3.357 -0.860 -1.060
H -4.123 -2.336 0.890
H -1.228 -0.054 -1.177
H -2.170 1.196 -0.390
H -1.020 0.760 1.766
H -0.085 -0.531 1.034
H 2.142 1.481 -1.433
H 0.994 0.148 -1.456
H 3.360 0.469 0.452
H 2.168 -0.842 0.558

17
C#CCCSCCF conformer 2, 1.8 kJ/mol
C -3.580 0.462 -1.171
C -2.459 0.023 -1.106
C -1.105 -0.511 -0.970
C -0.760 -0.757 0.499
S 0.869 -1.515 0.740
C 1.899 -0.106 1.199
C 2.289 0.822 0.078
F 1.182 1.549 -0.345
H -4.564 0.851 -1.243
H -0.391 0.187 -1.403
H -1.025 -1.448 -1.522
H -0.799 0.171 1.064
H -1.482 -1.445 0.935
H 2.808 -0.549 1.610
H 1.416 0.455 1.999
H 2.668 0.269 -0.780
H 3.034 1.541 0.417

17
C#CCCSCCF conformer 3, 1.9 kJ/mol
C -3.026 1.176 0.685
C -1.825 1.212 0.784
C -0.370 1.259 0.893
C 0.346 1.339 -0.455
S -0.049 0.020 -1.627
C 0.237 -1.477 -0.664
C 1.677 -1.767 -0.326
F 2.150 -0.835 0.594
H -4.083 1.141 0.594
H -0.082 2.132 1.481
H -0.015 0.389 1.445
H 0.048 2.245 -0.981
H 1.419 1.375 -0.285
H -0.134 -2.282 -1.301
H -0.377 -1.473 0.237
H 1.776 -2.750 0.136
H 2.309 -1.705 -1.210

17
C#CCCSCCF conformer 4, 2.0 kJ/mol
C -1.102 -2.656 -2.772
C -0.287 -2.228 -1.995
C 0.673 -1.671 -1.045
C 0.154 -0.366 -0.445
S 1.380 0.258 0.730
C 0.650 1.858 1.130
C -0.531 1.720 2.060
F -1.049 2.980 2.331
H -1.814 -3.041 -3.458
H 0.858 -2.393 -0.249
H 1.625 -1.493 -1.545
H -0.798 -0.546 0.052
H 0.003 0.374 -1.231
H 1.435 2.439 1.611
H 0.362 2.371 0.213
H -1.328 1.129 1.611
H -0.232 1.266 3.003

C#CCCSCCO:

1: C2-C3-C4-S5 180°; C3-C4-S5-C6 -78°; C4-S5-C6-C7 -77°; S5-C6-C7-O8 -58°; C6-C7-O8-H18 51°, 0.0
2: C2-C3-C4-S5 79°; C3-C4-S5-C6 -74°; C4-S5-C6-C7 -63°; S5-C6-C7-O8 -56°; C6-C7-O8-H18 44°, 2.3
3: C2-C3-C4-S5 179°; C3-C4-S5-C6 79°; C4-S5-C6-C7 101°; S5-C6-C7-O8 -57°; C6-C7-O8-H18 63°, 3.2
4: C2-C3-C4-S5 59°; C3-C4-S5-C6 59°; C4-S5-C6-C7 63°; S5-C6-C7-O8 56°; C6-C7-O8-H18 -43°, 3.5
5: C2-C3-C4-S5 -62°; C3-C4-S5-C6 -97°; C4-S5-C6-C7 64°; S5-C6-C7-O8 54°; C6-C7-O8-H18 -40°, 4.4

18
C#CCCSCCO conformer 1, 0.0 kJ/mol
C 1.192 3.400 1.637
C 0.562 2.720 0.866
C -0.156 1.858 -0.070
C 0.712 0.681 -0.517
S -0.140 -0.422 -1.665
C -1.183 -1.355 -0.516
C -0.403 -2.410 0.250
O 0.224 -3.333 -0.612
H 1.737 4.007 2.316
H -1.067 1.492 0.405
H -0.464 2.431 -0.945
H 1.065 0.117 0.346
H 1.590 1.046 -1.047
H -1.689 -0.669 0.163
H -1.938 -1.834 -1.139
H 0.327 -1.932 0.911
H -1.088 -2.983 0.874
H 0.719 -2.815 -1.256

18
C#CCCSCCO conformer 2, 2.3 kJ/mol
C 2.245 1.175 1.010
C 1.392 1.537 0.240
C 0.383 1.971 -0.725
C -0.458 0.828 -1.298
S -1.782 0.211 -0.233
C -0.902 -0.734 1.038
C -0.151 -1.926 0.475
O -0.994 -2.801 -0.243
H 2.992 0.858 1.694
H -0.275 2.707 -0.263
H 0.897 2.470 -1.550
H 0.181 0.007 -1.621
H -0.992 1.188 -2.177
H -1.698 -1.077 1.700
H -0.235 -0.083 1.598
H 0.273 -2.502 1.297
H 0.682 -1.582 -0.146
H -1.559 -2.249 -0.795

18
C#CCCSCCO conformer 3, 3.2 kJ/mol
C -3.317 2.180 -0.595
C -2.262 1.682 -0.897
C -0.999 1.028 -1.236
C -0.889 -0.340 -0.563
S 0.649 -1.199 -0.973
C 1.812 -0.350 0.133
C 2.119 -1.177 1.370
O 0.954 -1.504 2.099
H -4.244 2.629 -0.336
H -0.167 1.662 -0.926
H -0.921 0.907 -2.316
H -1.694 -0.989 -0.906
H -0.971 -0.247 0.518
H 1.376 0.608 0.414
H 2.725 -0.157 -0.429
H 2.752 -0.603 2.045
H 2.662 -2.081 1.081
H 0.415 -2.050 1.517

18
C#CCCSCCO conformer 4, 3.5 kJ/mol
C 2.423 -1.712 -2.030
C 1.300 -1.365 -1.764
C -0.062 -0.960 -1.429
C -0.445 -1.263 0.019
S 0.598 -0.483 1.272
C 0.385 1.270 0.880
C -1.046 1.748 1.049
O -1.542 1.497 2.345
H 3.413 -2.016 -2.260
H -0.763 -1.479 -2.085
H -0.183 0.105 -1.631
H -0.345 -2.330 0.215
H -1.488 -0.993 0.183
H 0.755 1.479 -0.124
H 1.034 1.783 1.590
H -1.688 1.288 0.290
H -1.085 2.827 0.900
H -1.262 0.604 2.578

C#CCCSCOC(F)(F)F:

1: C2-C3-C4-S5 178°; C3-C4-S5-C6 80°; C4-S5-C6-O7 -76°; S5-C6-O7-C8 -179°; C6-O7-C8-F9 179°, 0.0
2: C2-C3-C4-S5 -67°; C3-C4-S5-C6 92°; C4-S5-C6-O7 70°; S5-C6-O7-C8 -168°; C6-O7-C8-F9 -178°, 0.4
3: C2-C3-C4-S5 -64°; C3-C4-S5-C6 -72°; C4-S5-C6-O7 -68°; S5-C6-O7-C8 163°; C6-O7-C8-F9 56°, 2.4
4: C2-C3-C4-S5 -179°; C3-C4-S5-C6 -178°; C4-S5-C6-O7 70°; S5-C6-O7-C8 -173°; C6-O7-C8-F9 -178°, 2.9
5: C2-C3-C4-S5 -65°; C3-C4-S5-C6 -86°; C4-S5-C6-O7 72°; S5-C6-O7-C8 -179°; C6-O7-C8-F9 -59°, 3.3

18
C#CCCSCOC(F)(F)F conformer 1, 0.0 kJ/mol
C 2.845 1.689 -2.163
C 2.314 0.994 -1.334
C 1.642 0.124 -0.371
C 0.810 -0.939 -1.091
S -0.017 -2.098 0.021
C -1.428 -1.139 0.511
O -1.047 -0.132 1.475
C -2.061 0.628 1.912
F -1.586 1.491 2.789
F -2.651 1.314 0.924
F -3.023 -0.090 2.502
H 3.317 2.313 -2.880
H 2.380 -0.365 0.265
H 1.004 0.717 0.282
H 1.453 -1.553 -1.719
H 0.064 -0.478 -1.737
H -1.878 -0.651 -0.352
H -2.138 -1.825 0.968

18
C#CCCSCOC(F)(F)F conformer 2, 0.4 kJ/mol
C 1.211 1.775 1.663
C 1.305 1.729 0.463
C 1.399 1.690 -0.996
C 0.532 0.609 -1.639
S 1.050 -1.088 -1.280
C 0.076 -1.424 0.169
O -1.313 -1.540 -0.210
C -2.167 -1.544 0.821
F -3.389 -1.708 0.350
F -1.914 -2.528 1.693
F -2.138 -0.401 1.518
H 1.132 1.820 2.721
H 1.094 2.662 -1.390
H 2.440 1.537 -1.283
H 0.587 0.704 -2.722
H -0.513 0.711 -1.353
H 0.423 -2.373 0.572
H 0.186 -0.631 0.904

18
C#CCCSCOC(F)(F)F conformer 3, 2.4 kJ/mol
C -0.682 -2.928 2.489
C -0.339 -1.823 2.153
C 0.045 -0.474 1.749
C -1.070 0.266 1.012
S -1.559 -0.470 -0.564
C -0.133 -0.056 -1.538
O -0.074 1.373 -1.735
C 1.119 1.825 -2.142
F 1.534 1.237 -3.270
F 1.026 3.123 -2.355
F 2.081 1.619 -1.231
H -0.979 -3.904 2.783
H 0.315 0.104 2.635
H 0.942 -0.520 1.130
H -0.785 1.300 0.830
H -1.979 0.267 1.612
H 0.786 -0.388 -1.060
H -0.246 -0.552 -2.500

18
C#CCCSCOC(F)(F)F conformer 4, 2.9 kJ/mol
C 3.230 -2.608 -0.865
C 2.700 -1.555 -1.112
C 2.016 -0.294 -1.387
C 0.663 -0.245 -0.681
S -0.147 1.322 -1.085
C -1.617 1.126 -0.110
O -1.282 1.226 1.288
C -2.291 0.948 2.125
F -1.868 1.125 3.361
F -3.355 1.734 1.922
F -2.723 -0.314 2.006
H 3.707 -3.532 -0.651
H 2.635 0.539 -1.053
H 1.877 -0.182 -2.463
H 0.035 -1.071 -1.010
H 0.798 -0.307 0.397
H -2.079 0.159 -0.300
H -2.300 1.928 -0.381

C#CCCSCSC:

1: C2-C3-C4-S5 179°; C3-C4-S5-C6 76°; C4-S5-C6-S7 63°; S5-C6-S7-C8 64°, 0.0
2: C2-C3-C4-S5 67°; C3-C4-S5-C6 -90°; C4-S5-C6-S7 -63°; S5-C6-S7-C8 -65°, 0.9
3: C2-C3-C4-S5 -63°; C3-C4-S5-C6 -164°; C4-S5-C6-S7 66°; S5-C6-S7-C8 66°, 4.9
4: C2-C3-C4-S5 179°; C3-C4-S5-C6 73°; C4-S5-C6-S7 163°; S5-C6-S7-C8 -71°, 8.2
5: C2-C3-C4-S5 178°; C3-C4-S5-C6 71°; C4-S5-C6-S7 68°; S5-C6-S7-C8 -170°, 8.7

18
C#CCCSCSC conformer 1, 0.0 kJ/mol
C 2.812 -1.710 2.538
C 1.950 -0.920 2.246
C 0.878 -0.001 1.872
C -0.120 -0.666 0.924
S -1.489 0.410 0.460
C -0.661 1.488 -0.732
S -0.021 0.694 -2.216
C -1.571 0.135 -2.936
H 3.579 -2.395 2.803
H 0.356 0.340 2.766
H 1.312 0.882 1.401
H -0.573 -1.532 1.404
H 0.375 -1.007 0.014
H -1.397 2.245 -1.001
H 0.185 1.992 -0.269
H -2.194 0.983 -3.213
H -1.321 -0.433 -3.828
H -2.101 -0.505 -2.234

18
C#CCCSCSC conformer 2, 0.9 kJ/mol
C 0.373 -3.158 0.540
C 0.890 -2.406 -0.247
C 1.506 -1.504 -1.219
C 0.877 -0.111 -1.255
S 1.134 0.873 0.236
C -0.320 0.419 1.215
S -1.918 0.853 0.510
C -1.775 2.646 0.540
H -0.079 -3.825 1.232
H 2.569 -1.414 -0.996
H 1.420 -1.952 -2.212
H -0.197 -0.160 -1.441
H 1.328 0.460 -2.065
H -0.337 -0.655 1.378
H -0.187 0.918 2.174
H -0.888 2.959 -0.005
H -2.660 3.045 0.052
H -1.735 3.013 1.564

18
C#CCCSCSC conformer 3, 4.9 kJ/mol
C -3.996 0.363 -0.490
C -3.004 0.637 0.137
C -1.789 0.976 0.876
C -0.553 1.066 -0.014
S -0.190 -0.540 -0.760
C 1.507 -0.219 -1.286
S 2.717 0.040 0.026
C 2.693 -1.599 0.765
H -4.869 0.116 -1.040
H -1.932 1.937 1.372
H -1.621 0.232 1.655
H 0.310 1.350 0.588
H -0.704 1.805 -0.800
H 1.799 -1.074 -1.894
H 1.540 0.671 -1.912
H 3.077 -2.341 0.068
H 3.335 -1.562 1.641
H 1.680 -1.857 1.068

18
C#CCCSCSC conformer 4, 8.2 kJ/mol
C 2.789 -2.848 -1.706
C 1.902 -2.460 -0.988
C 0.810 -1.950 -0.160
C 0.009 -0.878 -0.900
S -1.373 -0.224 0.058
C -0.466 0.779 1.264
S -1.553 1.955 2.073
C -1.842 3.079 0.697
H 3.572 -3.199 -2.331
H 0.145 -2.766 0.122
H 1.220 -1.539 0.763
H -0.430 -1.299 -1.803
H 0.658 -0.057 -1.204
H 0.345 1.304 0.757
H -0.049 0.159 2.055
H -0.917 3.570 0.403
H -2.549 3.828 1.045
H -2.269 2.543 -0.147